Bonds broken and formed, calculated (isolated molecules, 298.15 K, bond dissociation enthalpies in kJ/mol, from a machine-learned potential, ±2 kJ/mol)

OCC=Cc1nnns1 + hydrogen peroxide (OO) → Oc1nnns1 + OC=CCO
Broken: C-C in OCC=Cc1nnns1 510.8, O-O in hydrogen peroxide (OO) 209.5
Formed: C-O in Oc1nnns1 484.2, C-O in OC=CCO 467.5
ΔH = 720.3 - 951.7 = -231.4 kJ/mol